Deprotonation enthalpies, computed (gas phase, 298.15 K, from a machine-learned potential, ±0.5 kcal/mol):

CN(CC(=O)O)C(=O)CCCO:

ion formed: atom | deprotonation enthalpy (kcal/mol)
- CN(CC(=O)[O-])C(=O)CCCO: O | 332.8
- CN(CC(=O)O)C(=O)[CH-]CCO: C | 343.9
- CN([CH-]C(=O)O)C(=O)CCCO: C | 349.5
- CN(CC(=O)O)C(=O)CCC[O-]: O | 365.9

CN(CC(=O)O)C(=O)CCc1ccccc1:

- CN(CC(=O)[O-])C(=O)CCc1ccccc1: O | 332.9
- CN(CC(=O)O)C(=O)[CH-]Cc1ccccc1: C | 348.9
- CN([CH-]C(=O)O)C(=O)CCc1ccccc1: C | 356.1

CN(CC(=O)O)C(=O)CN:

- CN(CC(=O)[O-])C(=O)CN: O | 331.5
- CN([CH-]C(=O)O)C(=O)CN: C | 351.6